## Computed effects of one substituent (isolated molecules, 298.15 K, ±0.6 kcal/mol)

### Bond dissociation enthalpy

substituent  molecule            product                        bond dissociation enthalpy (kcal/mol)
ethynyl      C#CCCCCC(F)(F)F     C#C[CH2] + [CH2]CCC(F)(F)F     78.7
methylthio   CSCCCCC(F)(F)F      [CH2]SC + [CH2]CCC(F)(F)F      81.5
acetyl       CC(=O)CCCCC(F)(F)F  [CH2]C(C)=O + [CH2]CCC(F)(F)F  84.3
carbamoyl    NC(=O)CCCCC(F)(F)F  [CH2]C(N)=O + [CH2]CCC(F)(F)F  86.8
methyl       CCCCCC(F)(F)F       [CH2]C + [CH2]CCC(F)(F)F       88.9
isopropyl    CC(C)CCCCC(F)(F)F   [CH2]C(C)C + [CH2]CCC(F)(F)F   89.1
ethyl        CCCCCCC(F)(F)F      [CH2]CC + [CH2]CCC(F)(F)F      89.3
fluoro       FCCCCC(F)(F)F       [CH2]F + [CH2]CCC(F)(F)F       91.9

### Hydration of the carbonyl group with O

substituent    molecule                  product                     reaction enthalpy (kcal/mol)
fluoro         CC(=O)OCC(=O)CC(O)F       CC(=O)OCC(O)(O)CC(O)F       -7.3
cyclobutyl     CC(=O)OCC(=O)CC(O)C1CCC1  CC(=O)OCC(O)(O)CC(O)C1CCC1  -6.8
hydroxymethyl  CC(=O)OCC(=O)CC(O)CO      CC(=O)OCC(O)(O)CC(O)CO      -6.7
silyl          CC(=O)OCC(=O)CC(O)[SiH3]  CC(=O)OCC(O)(O)CC(O)[SiH3]  -6.1
propargyl      C#CCC(O)CC(=O)COC(C)=O    C#CCC(O)CC(O)(O)COC(C)=O    -5.5
H              CC(=O)OCC(=O)CCO          CC(=O)OCC(O)(O)CCO          -5.1

### Imine formation with methylamine with CN

substituent  molecule                       product                             reaction enthalpy (kcal/mol)
carbamoyl    CC(=O)OCC(=O)c1cccc(C(N)=O)c1  CN=C(COC(C)=O)c1cccc(C(N)=O)c1 + O  -0.2
amino        CC(=O)OCC(=O)c1cccc(N)c1       CN=C(COC(C)=O)c1cccc(N)c1 + O       -0.1
mercapto     CC(=O)OCC(=O)c1cccc(S)c1       CN=C(COC(C)=O)c1cccc(S)c1 + O       -0.1
hydroxy      CC(=O)OCC(=O)c1cccc(O)c1       CN=C(COC(C)=O)c1cccc(O)c1 + O       0.3
isopropyl    CC(=O)OCC(=O)c1cccc(C(C)C)c1   CN=C(COC(C)=O)c1cccc(C(C)C)c1 + O   0.5
aminomethyl  CC(=O)OCC(=O)c1cccc(CN)c1      CN=C(COC(C)=O)c1cccc(CN)c1 + O      0.6
ethyl        CCc1cccc(C(=O)COC(C)=O)c1      CCc1cccc(C(COC(C)=O)=NC)c1 + O      0.6
methyl       CC(=O)OCC(=O)c1cccc(C)c1       CN=C(COC(C)=O)c1cccc(C)c1 + O       0.6